**Bonds broken and formed (computed, gas phase, 298.15 K, bond dissociation enthalpies in kJ/mol, ±3 kJ/mol)**

CC(C)(C)C(N)Cc1ccccc1 + chloromethane (CCl) -> neopentane (CC(C)(C)C) + NC(Cl)Cc1ccccc1
Broken: C-C in CC(C)(C)C(N)Cc1ccccc1 329.6, C-Cl in chloromethane (CCl) 349.7
Formed: C-C in neopentane (CC(C)(C)C) 366.4, C-Cl in NC(Cl)Cc1ccccc1 346.9
ΔH = 679.3 - 713.3 = -34.0 kJ/mol